Calculated positions (Å) and forces (eV/Å, ±0.009), a distorted molecule. Atoms in the order of the SMILES, hydrogens last

O=C1N[C@@H]([SiH3])[C@H]1c1ccccc1

Energy above the relaxed shape: 0.951 eV

23
positions, forces
O -1.760 -0.917 2.665 0.020 -0.011 0.105
C -0.706 -1.074 2.107 -1.028 0.339 0.882
N 0.035 -2.185 1.819 -1.780 -0.346 0.538
C 0.881 -1.466 0.956 7.232 -0.689 2.303
Si 1.158 -1.967 -0.771 -0.497 -0.200 -1.199
C 0.326 -0.153 1.430 -1.478 0.700 -0.453
C -0.139 0.741 0.319 -0.263 0.339 0.082
C 0.800 1.520 -0.361 -0.010 -0.022 0.019
C 0.419 2.311 -1.438 -0.003 -0.034 0.007
C -0.911 2.339 -1.841 -0.042 0.001 -0.010
C -1.855 1.581 -1.159 0.025 -0.030 0.001
C -1.473 0.784 -0.083 0.019 0.032 -0.046
H -0.160 -3.162 1.961 -0.035 0.035 -0.213
H 2.060 -1.554 1.522 -2.463 0.206 -1.853
H -0.162 -1.793 -1.401 0.003 -0.114 -0.363
H 1.541 -3.394 -0.826 0.012 0.043 0.133
H 2.181 -1.168 -1.470 0.006 0.044 0.177
H 0.886 0.412 2.176 0.273 -0.339 -0.133
H 1.837 1.500 -0.049 0.007 0.007 0.010
H 1.158 2.903 -1.959 0.013 0.013 -0.005
H -1.211 2.951 -2.681 0.006 0.008 0.012
H -2.892 1.605 -1.462 -0.006 0.006 -0.006
H -2.211 0.202 0.451 -0.010 0.012 0.011